**Conformers (calculated, isolated molecules, atoms numbered as in the SMILES, hydrogens last, ±0.4 kJ/mol)**

**N#CC[C@@H]1C(=O)NC(=O)[C@@H]1C=O**

conformer: shape, energy above the lowest (kJ/mol)
- 1: C2-C3-C4-C5 64°; C8-C10-C11-O12 -164°, 0.0
- 2: C2-C3-C4-C5 177°; C8-C10-C11-O12 -86°, 1.0
- 3: C2-C3-C4-C5 -80°; C8-C10-C11-O12 -99°, 12.9
- 4: C2-C3-C4-C5 -64°; C8-C10-C11-O12 -156°, 15.8

**N#CC[C@@H]1C(=O)NC(=O)[C@H]1C=O**

- 1: C2-C3-C4-C5 69°; C8-C10-C11-O12 131°, 0.0
- 2: C2-C3-C4-C5 177°; C8-C10-C11-O12 117°, 5.2
- 3: C2-C3-C4-C5 -70°; C8-C10-C11-O12 131°, 15.2

**N#CC[C@@H]1C(=O)NC(=O)[C@@H]1F**

- 1: C2-C3-C4-C5 -173°, 0.0
- 2: C2-C3-C4-C5 55°, 4.5
- 3: C2-C3-C4-C5 -76°, 9.2

**N#CC[C@@H]1C(=O)NC(=O)[C@H]1O**

- 1: C2-C3-C4-C5 67°; C8-C10-O11-H17 -42°, 0.0
- 2: C2-C3-C4-C5 -178°; C8-C10-O11-H17 -47°, 6.9
- 3: C2-C3-C4-C5 -73°; C8-C10-O11-H17 -38°, 11.0

**N#CC[C@@H]1C(=O)NC(=O)[C@@H]1[N+](=O)[O-]**

- 1: C2-C3-C4-C5 -170°; C8-C10-N11-O12 -57°, 0.0
- 2: C2-C3-C4-C5 -77°; C8-C10-N11-O12 130°, 7.4
- 3: C2-C3-C4-C5 45°; C8-C10-N11-O12 -33°, 13.7

**N#CC[C@@H]1C(=O)NC(=O)[C@@H]1c1ccccc1**

- 1: C2-C3-C4-C5 -171°; C8-C10-C11-C12 142°, 0.0
- 2: C2-C3-C4-C5 54°; C8-C10-C11-C12 -25°, 4.8
- 3: C2-C3-C4-C5 -76°; C8-C10-C11-C12 -49°, 11.9
- 4: C2-C3-C4-C5 -67°; C8-C10-C11-C12 157°, 14.7